## Calculated electron affinities of radicals (gas phase, 298.15 K, ±2 kJ/mol)

radical: anion, electron affinity (kJ/mol)
[CH2]C(=O)C(C)=C=O: [CH2-]C(=O)C(C)=C=O, 193
[NH]N1CCC(CO)CC1: [NH-]N1CCC(CO)CC1, 26
NN1CCC(C[O])CC1: NN1CCC(C[O-])CC1, 190
CC(C)c1cccc(CC[S])c1: CC(C)c1cccc(CC[S-])c1, 206
CC[CH]C(=O)OC(C)C: CC[CH-]C(=O)OC(C)C, 153